Conformers of CO/C(Cc1ccc(F)cc1)=N\CP(C)C, computed (gas phase, atoms numbered as in the SMILES, hydrogens last, from a machine-learned potential, ±0.1 kcal/mol)

| conformer | shape | energy above the lowest (kcal/mol) |
| --- | --- | --- |
| 1 | C1-O2-C3-C4 16°; O2-C3-C4-C5 70°; C3-C4-C5-C6 44°; C3-N12-C13-P14 98°; N12-C13-P14-C15 -51° | 0.00 |
| 2 | C1-O2-C3-C4 13°; O2-C3-C4-C5 70°; C3-C4-C5-C6 -156°; C3-N12-C13-P14 -91°; N12-C13-P14-C15 -72° | 0.36 |
| 3 | C1-O2-C3-C4 17°; O2-C3-C4-C5 70°; C3-C4-C5-C6 45°; C3-N12-C13-P14 86°; N12-C13-P14-C15 172° | 0.86 |
| 4 | C1-O2-C3-C4 9°; O2-C3-C4-C5 73°; C3-C4-C5-C6 43°; C3-N12-C13-P14 -174°; N12-C13-P14-C15 -51° | 1.09 |
| 5 | C1-O2-C3-C4 11°; O2-C3-C4-C5 71°; C3-C4-C5-C6 41°; C3-N12-C13-P14 170°; N12-C13-P14-C15 50° | 1.19 |